## Enthalpies of homolysis of CSC1CC(=O)N(C)C1, computed (isolated molecules, 298.15 K, from a machine-learned potential, ±0.02 eV)

bond	radicals formed	enthalpy of homolysis (eV)
C-H	CSC1[CH]C(=O)N(C)C1 + [H] (hydrogen atom)	4.078
C-H	[CH2]SC1CC(=O)N(C)C1 + [H] (hydrogen atom)	4.066
C-N	CSC1C[N]C(=O)C1 + [CH3] (methyl radical)	4.052
C-H	[CH2]N1CC(SC)CC1=O + [H] (hydrogen atom)	4.035
C-H	CS[C]1CC(=O)N(C)C1 + [H] (hydrogen atom)	3.963
C-H	CSC1[CH]N(C)C(=O)C1 + [H] (hydrogen atom)	3.920
C-S	[CH3] (methyl radical) + CN1CC([S])CC1=O	3.223
C-S	C[S] + CN1C[CH]CC1=O	3.056